Bonds broken and formed, calculated (isolated molecules, 298.15 K, bond dissociation enthalpies in kJ/mol, ±2 kJ/mol)

O=C1OCCC1OC(F)(F)F + water, O → OC(F)(F)F + O=C1OCCC1O: ΔH -9.0 kJ/mol
  broken: C-O in O=C1OCCC1OC(F)(F)F 427.0, O-H in water, O 496.4
  formed: C-O in OC(F)(F)F 479.6, O-H in O=C1OCCC1O 452.8